## Enthalpies of isomers, computed (gas phase, 298.15 K)

### C8H14O4 (±0.02 eV)

isomer	relative enthalpy (eV)
CC[C@@H](CC(=O)OC)OC(C)=O	0.000
CO[C@@H](CCC(C)=O)OC(C)=O	0.591
O=C1OC[C@@H](CCO)[C@@H]1CCO	0.690
COC[C@@H]1C(=O)OC[C@H]1CCO	1.122
C=C[C@@H](CO)OC(=O)CCCO	1.358
O=C(OO)[C@@H]1CCC[C@H](CO)C1	2.634
CC(=O)O[C@@H]1CCC[C@H](OO)C1	2.683
CO[C@@H]1CCC[C@@H](C(=O)OO)C1	2.984

### C10H20SSi (±0.01 eV)

isomer	relative enthalpy (eV)
C[Si](C)(C)[C@@H]1C[C@@H](S)C[C@@H]2C[C@@H]21	0.000
C[Si](C)(C)[C@@H]1C[C@@H](S)C[C@H]2C[C@H]21	0.065
C[Si](C)(C)[C@@H]1C[C@@H](S)C[C@H]2C[C@@H]21	1.227
C[Si](C)(C)[C@@H]1C[C@@H](S)C[C@@H]2C[C@H]21	1.264

### C9H13BO2 (±0.01 eV)

isomer	relative enthalpy (eV)
C=C(C)/C=C/C=C/C=C/B(O)O	0.000
C=C(C)/C=C/C=C/C=C\B(O)O	0.056
C=C(C)/C=C/C=C\C=C\B(O)O	0.063
C=C(C)/C=C/C=C\C=C/B(O)O	0.145

### C7H6O4 (±0.02 eV)

isomer	relative enthalpy (eV)
O=C(O)C(=O)Cc1ccco1	0.000
C#CCC(=O)/C=C(\O)C(=O)O	1.097
C#CCC(=O)C(=O)CC(=O)O	1.193

### C15H19N3O (±0.04 eV)

isomer	relative enthalpy (eV)
Cc1cc(C(C)(C)C)ncc1CC(=O)c1cnc[nH]1	0.000
C[C@@H](c1cnccn1)c1cnc(C(C)(C)C)cc1O	0.242
CC(C)(CC(N)=O)c1cccc2cc(NN)ccc12	0.467
OCN1CC[C@@H](CCc2cccc3ncncc23)C1	0.784
COc1c2c(cc3ncncc13)[C@@H](C(C)C)NCC2	0.852
C(=N\c1ccccc1)/[C@@]12NCO[C@@H]1[C@H]1CCC[C@@H]1N2	1.682
O=Cc1n[nH]cc1C#C[C@@H]1CCC[C@@H]2CCN[C@H]2C1	2.873
C=CN1CCC[C@@]2(/N=N/c3ccccc3)OC[C@H]2C1	3.399

### C8H9FO (±0.02 eV)

isomer	relative enthalpy (eV)
CCc1cc(O)cc(F)c1	0.000
Cc1cc(F)cc(CO)c1	0.195
Cc1cccc(OCF)c1	0.286
OCc1ccccc1CF	0.353
CCOc1cccc(F)c1	0.424
CCOc1ccc(F)cc1	0.481
CCOc1ccccc1F	0.570
COc1cccc(CF)c1	0.648
COc1ccc(CF)cc1	0.669
C=CCc1ccc(CF)o1	1.415
Fc1ccc(C2CCC2)o1	1.648
FCc1ccc(C2CC2)o1	1.706

### C11H19N5O3 (±0.04 eV)

isomer	relative enthalpy (eV)
CCO[C@@H]1CC[C@@](NC(=O)c2nnc[nH]2)(OC)CN1	0.000
CO[C@@H](C=O)N(c1nnon1)[C@]1(C)CNC[C@@H](C)C1	3.145

### C9H18N2OS (±0.01 eV)

isomer	relative enthalpy (eV)
CS[C@@H]1COC[C@@H]2CN[C@@H](N)C[C@H]21	0.000
CS[C@@H]1COC[C@@H]2CN[C@H](N)C[C@H]21	0.068
CS[C@@H]1COC[C@H]2CN[C@@H](N)C[C@H]21	0.116
CS[C@@H]1COC[C@@H]2CN[C@@H](N)C[C@@H]21	0.154